Acidities (calculated, isolated molecules, 298.15 K, ±0.02 eV)

CSCSCS(C)(=O)=O

ion formed: atom, deprotonation enthalpy (eV)
CSCS[CH-]S(C)(=O)=O: C, 15.286
[CH2-]S(=O)(=O)CSCSC: C, 15.670

CC(=O)Nc1nccc(N)n1

CC(=O)Nc1nccc([NH-])n1: N, 14.951
CC(=O)[N-]c1nccc(N)n1: N, 15.325
[CH2-]C(=O)Nc1nccc(N)n1: C, 15.978

O=C(NCCl)NCBr

O=C([N-]CCl)NCBr: N, 14.571